Acidities, computed (gas phase, 298.15 K, from a machine-learned potential, ±0.6 kcal/mol)

CS(=O)(=O)c1cccc(-c2ccccc2)c1:

ion formed: atom; deprotonation enthalpy (kcal/mol)
- [CH2-]S(=O)(=O)c1cccc(-c2ccccc2)c1: C; 362.0

CS(=O)(=O)c1cccc(C2CC2)c1:

- [CH2-]S(=O)(=O)c1cccc(C2CC2)c1: C; 363.9

CS(=O)(=O)c1cccc(N)c1:

- CS(=O)(=O)c1cccc([NH-])c1: N; 353.9
- [CH2-]S(=O)(=O)c1cccc(N)c1: C; 365.0

CS(=O)(=O)c1cccc(S(C)(=O)=O)c1:

- [CH2-]S(=O)(=O)c1cccc(S(C)(=O)=O)c1: C; 354.8

CS(=O)(=O)c1cccc(S)c1:

- CS(=O)(=O)c1cccc([S-])c1: S; 328.7
- [CH2-]S(=O)(=O)c1cccc(S)c1: C; 360.3

CS(=O)(=O)c1cccc([N+](=O)[O-])c1:

- [CH2-]S(=O)(=O)c1cccc([N+](=O)[O-])c1: C; 353.5